Isomers, computed (gas phase, 298.15 K, from a machine-learned potential, ±2 kJ/mol)

**C8H12O3S**

isomer: relative enthalpy (kJ/mol)
CC(=O)CCC(=O)SCC(C)=O: 0
O=C(O)CCC(=O)SCC1CC1: 28

**C7H12F3NO**

OCC1CCN(C(F)(F)F)CC1: 0
NC[C@@H]1CCC[C@H](C(F)(F)F)O1: 6
CC[C@@H]1CN(C(F)(F)F)CCO1: 23
COC1CCN(C(F)(F)F)CC1: 35
CN(C)[C@@H]1C[C@@H](C(F)(F)F)CO1: 54
CCN1CCO[C@@H](C(F)(F)F)C1: 61
CN(C)[C@@H]1CO[C@@H](C(F)(F)F)C1: 77
CON1CCC(C(F)(F)F)CC1: 150

**C9H10ClNS**

Nc1ccc(CC(=S)CCl)cc1: 0
NCCC(=S)c1ccc(Cl)cc1: 13
CS/C=N/Cc1ccc(Cl)cc1: 17
CSC/N=C/c1ccc(Cl)cc1: 20

**C13H23F3N2O3S**

CN(O)[C@@]1(O)C[C@H]2CNCCS[C@@H]2[C@@H](CO)C[C@@H]1C(F)(F)F: 0
CN[C@@H]1S[C@@H]1NOCCC[C@@H]1CCOCC[C@H]1OC(F)(F)F: 108